## Conformers (calculated, isolated molecules, atoms numbered as in the SMILES, hydrogens last, from a machine-learned potential, ±0.1 kcal/mol)

### O=[N+]([O-])[C@H]1CC[C@H](C2CC2)CC1

conformer: shape | ΔE (kcal/mol)
1: O1-N2-C4-C5 -62°; C6-C7-C8-C9 154°; N2 on C4 equatorial; C8 on C7 equatorial | 0.00
2: O1-N2-C4-C5 -62°; C6-C7-C8-C9 -79°; N2 on C4 equatorial; C8 on C7 equatorial | 1.75
3: O1-N2-C4-C5 -55°; C6-C7-C8-C9 155° | 6.12
4: O1-N2-C4-C5 168°; C6-C7-C8-C9 84° | 6.32
5: O1-N2-C4-C5 -61°; C6-C7-C8-C9 155° | 7.20

### c1ccc(N[C@@H]2CCN[C@@H]3CCCCC[C@@H]32)cc1

1: C3-C4-N5-C6 -151°; C4-N5-C6-C7 -180°; N5 on C6 equatorial; C11 on C10 equatorial; C15 on C16 axial | 0.00
2: C3-C4-N5-C6 -14°; C4-N5-C6-C7 -150°; N5 on C6 equatorial; C11 on C10 equatorial; C15 on C16 axial | 0.08
3: C3-C4-N5-C6 157°; C4-N5-C6-C7 -66°; hydrogen bond N5-H···N9 2.23 Å | 0.42
4: C3-C4-N5-C6 154°; C4-N5-C6-C7 -65°; N5 on C6 equatorial; C11 on C10 equatorial; C15 on C16 axial | 0.76
5: C3-C4-N5-C6 -152°; C4-N5-C6-C7 -145°; hydrogen bond N5-H···N9 2.25 Å | 1.20

### c1ccc(N[C@@H]2CCN[C@@H]3CCCCC[C@H]32)cc1

1: C3-C4-N5-C6 153°; C4-N5-C6-C7 -65°; N5 on C6 equatorial; C11 on C10 equatorial; C15 on C16 equatorial | 0.00
2: C3-C4-N5-C6 -160°; C4-N5-C6-C7 -97°; N5 on C6 equatorial; C11 on C10 equatorial; C15 on C16 equatorial | 0.85
3: C3-C4-N5-C6 -165°; C4-N5-C6-C7 -94°; N5 on C6 equatorial; C11 on C10 equatorial; C15 on C16 equatorial | 1.64
4: C3-C4-N5-C6 152°; C4-N5-C6-C7 86°; N5 on C6 equatorial; C11 on C10 equatorial; C15 on C16 equatorial | 4.45
5: C3-C4-N5-C6 -16°; C4-N5-C6-C7 -155° | 4.50

### c1ccc(N[C@@H]2CCN[C@H]3CCCCC[C@@H]32)cc1

1: C3-C4-N5-C6 -163°; C4-N5-C6-C7 -90°; N5 on C6 axial; C11 on C10 equatorial; C15 on C16 equatorial | 0.00
2: C3-C4-N5-C6 -164°; C4-N5-C6-C7 -89°; N5 on C6 axial; C11 on C10 equatorial; C15 on C16 equatorial | 1.06
3: C3-C4-N5-C6 35°; C4-N5-C6-C7 -152°; N5 on C6 axial; C11 on C10 equatorial; C15 on C16 equatorial | 1.09
4: C3-C4-N5-C6 -163°; C4-N5-C6-C7 -91°; N5 on C6 axial; C11 on C10 equatorial; C15 on C16 equatorial | 1.24